**Isomers (computed, gas phase, 298.15 K, from a machine-learned potential, ±0.3 kcal/mol)**

C12H20N2O2S2:

isomer: relative enthalpy (kcal/mol)
O=C(N[C@@H]1CS[C@H]2OCSC[C@@H]21)C1CCNCC1: 5.2
O=C(N[C@@H]1CS[C@@H]2OCSC[C@@H]12)C1CCNCC1: 2.7
O=C(N[C@@H]1CS[C@@H]2OCSC[C@H]12)C1CCNCC1: 0.2
O=C(N[C@@H]1CS[C@H]2OCSC[C@H]21)C1CCNCC1: 0.0

C18H21BN2O3:

C=C[C@@]1(B(O)O)CNCC[C@H]1CC(=O)c1ccnc2ccccc12: 0.1
C=C[C@@]1(B(O)O)CNCC[C@@H]1CC(=O)c1ccnc2ccccc12: 0.0

C15H19N7O2:

COC(=O)[C@@]1(NCc2cncnc2)CCN[C@H]1Nc1cnccn1: 0.8
COC(=O)[C@@]1(NCc2cncnc2)CCN[C@@H]1Nc1cnccn1: 0.0

C7H15NO3:

COCCOC(=N)CCCO: 21.2
COCCN(C=O)CCCO: 12.7
CC(=O)OC[C@@H](CO)N(C)C: 8.6
CN(C)[C@@H](CO)CCC(=O)O: 1.5
CN(C)C[C@@H](CO)CC(=O)O: 0.0